**Bond lengths and angles of CC(=O)OCNS(=O)(=O)COC(C)=O, calculated (gas phase, atoms numbered as in the SMILES, hydrogens last)**

{"bond": "C1-C2", "length_angstrom": 1.494}
{"bond": "C2=O3", "length_angstrom": 1.209}
{"bond": "C2-O4", "length_angstrom": 1.349}
{"bond": "O4-C5", "length_angstrom": 1.439}
{"bond": "C5-N6", "length_angstrom": 1.427}
{"bond": "N6-S7", "length_angstrom": 1.626}
{"bond": "S7=O8", "length_angstrom": 1.425}
{"bond": "S7=O9", "length_angstrom": 1.421}
{"bond": "S7-C10", "length_angstrom": 1.786}
{"bond": "C10-O11", "length_angstrom": 1.417}
{"bond": "O11-C12", "length_angstrom": 1.359}
{"bond": "C12-C13", "length_angstrom": 1.494}
{"bond": "C12=O14", "length_angstrom": 1.202}

{"angle": "C1-C2-O3", "value_degrees": 126.0}
{"angle": "C1-C2-O4", "value_degrees": 111.5}
{"angle": "O3-C2-O4", "value_degrees": 122.5}
{"angle": "C2-O4-C5", "value_degrees": 115.0}
{"angle": "O4-C5-N6", "value_degrees": 115.3}
{"angle": "C5-N6-S7", "value_degrees": 122.2}
{"angle": "N6-S7-O8", "value_degrees": 107.4}
{"angle": "N6-S7-O9", "value_degrees": 106.9}
{"angle": "N6-S7-C10", "value_degrees": 105.2}
{"angle": "O8-S7-O9", "value_degrees": 122.6}
{"angle": "O8-S7-C10", "value_degrees": 106.0}
{"angle": "O9-S7-C10", "value_degrees": 107.5}
{"angle": "S7-C10-O11", "value_degrees": 107.3}
{"angle": "C10-O11-C12", "value_degrees": 116.5}